# Bond dissociation enthalpy by substituent, calculated (isolated molecules, 298.15 K, ±0.03 eV)

substituent,molecule,product,bond dissociation enthalpy (eV)
methoxycarbonyl,COC(=O)c1cccc(OCc2ccccc2)c1,COC(=O)c1cccc(O[CH]c2ccccc2)c1 + [H],3.710
H,c1ccc(COc2ccccc2)cc1,[CH](Oc1ccccc1)c1ccccc1 + [H],3.672
cyclopropyl,c1ccc(COc2cccc(C3CC3)c2)cc1,[CH](Oc1cccc(C2CC2)c1)c1ccccc1 + [H],3.694
methylthio,CSc1cccc(OCc2ccccc2)c1,CSc1cccc(O[CH]c2ccccc2)c1 + [H],3.676
mercapto,Sc1cccc(OCc2ccccc2)c1,Sc1cccc(O[CH]c2ccccc2)c1 + [H],3.687
cyano,N#Cc1cccc(OCc2ccccc2)c1,N#Cc1cccc(O[CH]c2ccccc2)c1 + [H],3.719
chloro,Clc1cccc(OCc2ccccc2)c1,Clc1cccc(O[CH]c2ccccc2)c1 + [H],3.696
aminomethyl,NCc1cccc(OCc2ccccc2)c1,NCc1cccc(O[CH]c2ccccc2)c1 + [H],3.680
dimethylamino,CN(C)c1cccc(OCc2ccccc2)c1,CN(C)c1cccc(O[CH]c2ccccc2)c1 + [H],3.670
ethynyl,C#Cc1cccc(OCc2ccccc2)c1,C#Cc1cccc(O[CH]c2ccccc2)c1 + [H],3.688
carbamoyl,NC(=O)c1cccc(OCc2ccccc2)c1,NC(=O)c1cccc(O[CH]c2ccccc2)c1 + [H],3.726
fluoro,Fc1cccc(OCc2ccccc2)c1,Fc1cccc(O[CH]c2ccccc2)c1 + [H],3.693

substituent,molecule,product,bond dissociation enthalpy (eV)
aminomethyl,NCc1ccccc1CN,NCc1[c]cccc1CN + [H],4.862
ethyl,CCc1ccccc1CN,CCc1[c]cccc1CN + [H],4.858
methoxycarbonyl,COC(=O)c1ccccc1CN,COC(=O)c1[c]cccc1CN + [H],4.903
acetamido,CC(=O)Nc1ccccc1CN,CC(=O)Nc1[c]cccc1CN + [H],4.907
methoxy,COc1ccccc1CN,COc1[c]cccc1CN + [H],4.867
cyano,N#Cc1ccccc1CN,N#Cc1[c]cccc1CN + [H],4.953
carboxy,NCc1ccccc1C(=O)O,NCc1ccc[c]c1C(=O)O + [H],4.956
acetoxy,CC(=O)Oc1ccccc1CN,CC(=O)Oc1[c]cccc1CN + [H],4.960
H,NCc1ccccc1,NCc1c[c]ccc1 + [H],4.876
methyl,Cc1ccccc1CN,Cc1[c]cccc1CN + [H],4.873
bromo,NCc1ccccc1Br,NCc1ccc[c]c1Br + [H],4.929
dimethylamino,CN(C)c1ccccc1CN,CN(C)c1[c]cccc1CN + [H],4.845

substituent,molecule,product,bond dissociation enthalpy (eV)
methoxycarbonyl,COC(=O)c1ccc(-c2ccccc2)cc1,COC(=O)c1[c]cc(-c2ccccc2)cc1 + [H],4.927
H,c1ccc(-c2ccccc2)cc1,[c]1cccc(-c2ccccc2)c1 + [H],4.882
acetoxy,CC(=O)Oc1ccc(-c2ccccc2)cc1,CC(=O)Oc1[c]cc(-c2ccccc2)cc1 + [H],4.926
carboxy,O=C(O)c1ccc(-c2ccccc2)cc1,O=C(O)c1[c]cc(-c2ccccc2)cc1 + [H],4.934
isopropyl,CC(C)c1ccc(-c2ccccc2)cc1,CC(C)c1[c]cc(-c2ccccc2)cc1 + [H],4.876
aminomethyl,NCc1ccc(-c2ccccc2)cc1,NCc1[c]cc(-c2ccccc2)cc1 + [H],4.872
mercapto,Sc1ccc(-c2ccccc2)cc1,Sc1[c]cc(-c2ccccc2)cc1 + [H],4.889